# Reaction enthalpies from bond strengths, computed (gas phase, 298.15 K, bond dissociation enthalpies in kcal/mol, from a machine-learned potential, ±0.6 kcal/mol)

CC(=O)OC=CCc1ccccc1 + OO → O + CC(=O)OC(O)=CCc1ccccc1; broken H-C in CC(=O)OC=CCc1ccccc1 111.9, O-O in OO 50.1; formed H-O in O 118.6, C-O in CC(=O)OC(O)=CCc1ccccc1 113.4; ΔH 162.0 - 232.0 = -70.0 kcal/mol